Computed vibrations (gas phase, harmonic):

CO[C@@H]1COC[C@@H](C(=O)O[C@H]2OCCCS2)[C@@H](Sc2nnon2)C1, C13H19N3O6S2

Vibrational wavenumbers, cm⁻¹: 14, 26, 30, 48, 52, 56, 70, 80, 97, 114, 129, 144, 163, 191, 203, 222, 238, 256, 264, 267, 293, 319, 337, 359, 365, 384, 394, 405, 418, 484, 508, 524, 537, 539, 608, 636, 682, 696, 701, 731, 735, 773, 788, 831, 850, 862, 876, 879, 904, 919, 928, 942, 964, 997, 1015, 1032, 1042, 1047, 1051, 1056, 1074, 1087, 1111, 1114, 1123, 1157, 1165, 1174, 1187, 1209, 1214, 1216, 1225, 1234, 1239, 1264, 1289, 1299, 1308, 1317, 1324, 1328, 1359, 1368, 1379, 1385, 1391, 1396, 1406, 1418, 1421, 1428, 1430, 1472, 1478, 1482, 1489, 1494, 1505, 1506, 1508, 1517, 1522, 1814, 2989, 2999, 3002, 3011, 3040, 3042, 3043, 3052, 3064, 3064, 3067, 3098, 3101, 3103, 3118, 3120, 3126, 3128, 3144
Zero-point energy: 211.9 kcal/mol
Entropy at 298.15 K (vibrations below 60 cm^-1 counted as 60): 675.4 J/(mol K)
Rotational constants (GHz): 0.257, 0.133, 0.099

CO[C@@H]1COC[C@@H](C(=O)O[C@H]2OCCCS2)[C@H](Sc2nnon2)C1, C13H19N3O6S2

Vibrational wavenumbers, cm⁻¹: 9, 17, 28, 42, 44, 49, 60, 73, 90, 101, 122, 162, 180, 204, 210, 221, 232, 240, 268, 278, 316, 320, 346, 352, 361, 379, 408, 423, 430, 485, 517, 526, 537, 555, 604, 611, 636, 683, 702, 728, 730, 755, 786, 827, 846, 860, 876, 889, 913, 918, 925, 949, 964, 969, 997, 1004, 1043, 1044, 1051, 1066, 1068, 1082, 1108, 1138, 1144, 1154, 1167, 1184, 1186, 1214, 1218, 1223, 1236, 1239, 1249, 1267, 1286, 1293, 1305, 1316, 1322, 1331, 1337, 1359, 1365, 1380, 1392, 1397, 1411, 1413, 1425, 1428, 1431, 1474, 1481, 1481, 1492, 1502, 1508, 1515, 1519, 1521, 1523, 1803, 3011, 3023, 3029, 3039, 3040, 3041, 3046, 3054, 3055, 3079, 3093, 3096, 3102, 3118, 3119, 3129, 3130, 3141, 3144
Zero-point energy: 212.1 kcal/mol
Entropy at 298.15 K (vibrations below 60 cm^-1 counted as 60): 674.1 J/(mol K)
Rotational constants (GHz): 0.241, 0.185, 0.140